Computed forces (±0.00018 hartree/bohr), one bond to hydrogen stretched or pressed. Atoms in the order of the SMILES, hydrogens last

molecule	bond	relaxed length (bohr)	length (bohr)	force on H, away from its neighbour (hartree/bohr)	energy above the relaxed shape (hartree)
C#C/C=C/N(C)C[Si](C)(C)C	C10–H23	2.061	2.268	-0.0517	0.0059
CC(=O)N[C@H](CS)N=O	C6–H16	2.055	1.809	0.1246	0.0134
C#CCC(=O)OCCOC	C7–H15	2.052	2.462	-0.0786	0.0198
COc1ccc(C[C@](N)(O)CC(C)=O)cc1	C11–H28	2.058	2.674	-0.0881	0.0366
C[S@](=O)C[C@H](O)[C@@H]1CO1	C7–H17	2.053	2.668	-0.0870	0.0366
C=C[C@H](OC/C=C\C(F)F)C(F)F	C3–H17	2.070	2.277	-0.0498	0.0058
C=C[C@H](C#N)C[C@H](C=C)C(=O)O	C9–H21	2.040	1.795	0.1315	0.0142